Distorted molecules: calculated positions (Å) and forces (eV/Å, ±0.009); atoms in the order of the SMILES, hydrogens last

O=NO/C=C/C[N+](=O)[O-]:

Energy above the relaxed shape: 7.40 eV

atom x y z Fx Fy Fz
O1 -1.26 -4.18 -0.74 0.46 7.49 0.34
N2 -1.26 -2.86 -0.85 -0.08 -6.10 0.00
O3 -0.56 -2.14 0.18 0.06 -7.98 0.26
C4 -0.39 -0.91 -0.17 -11.82 -8.45 -12.80
C5 0.11 -0.28 0.62 10.40 17.85 11.66
C6 0.19 1.56 0.29 -8.81 -5.30 5.04
N7 1.38 1.75 -0.29 5.33 8.01 -0.98
O8 2.47 2.24 0.37 -3.10 -3.43 -0.87
O9 1.16 2.29 -1.38 0.86 -1.31 -2.02
H10 -1.25 -0.75 -0.83 0.86 1.44 -0.88
H11 0.89 -0.37 1.29 0.67 -1.17 1.53
H12 -0.89 1.64 -0.28 3.42 0.13 0.20
H13 -0.11 2.14 1.26 1.74 -1.18 -1.47

O=C(Cl)C(=O)Cl:

Energy above the relaxed shape: 0.49 eV

atom x y z Fx Fy Fz
O1 -1.13 -1.20 -0.09 -9.63 -5.35 -3.55
C2 -0.22 -0.70 0.25 8.70 5.14 3.03
Cl3 0.89 -1.37 1.40 0.56 -0.14 0.47
C4 0.22 0.70 -0.25 0.41 0.26 0.15
O5 1.21 1.24 0.12 0.02 0.08 -0.04
Cl6 -0.89 1.37 -1.40 -0.07 0.01 -0.06